**Bond strengths, calculated (isolated molecules, 298.15 K, ±0.6 kcal/mol)**

**C#CCc1cccc(C=CCC(C)=O)c1**

| bond | radicals formed | bond dissociation enthalpy (kcal/mol) |
| --- | --- | --- |
| C-C | C#CCc1cccc(C=C[CH2])c1 + acetyl radical, C[C]=O | 64.0 |
| C-H | C#CCc1cccc(C=C[CH]C(C)=O)c1 + hydrogen atom, [H] | 76.0 |
| C-H | C#C[CH]c1cccc(C=CCC(C)=O)c1 + hydrogen atom, [H] | 79.3 |
| C-C | C#CCc1cccc(C=CC[C]=O)c1 + methyl radical, [CH3] | 84.3 |
| C-C | C#C[CH2] + CC(=O)CC=Cc1c[c]ccc1 | 91.0 |
| C-C | [CH]=Cc1cccc(CC#C)c1 + [CH2]C(C)=O | 95.8 |
| C-H | C#CCc1cccc(C=CCC([CH2])=O)c1 + hydrogen atom, [H] | 96.1 |
| C-H | C#CCc1cccc([C]=CCC(C)=O)c1 + hydrogen atom, [H] | 103.6 |
| C-H | C#CCc1cccc(C=[C]CC(C)=O)c1 + hydrogen atom, [H] | 108.8 |
| C-H | C#CCc1[c]c(C=CCC(C)=O)ccc1 + hydrogen atom, [H] | 111.9 |
| C-C | [C]#C + [CH2]c1cccc(C=CCC(C)=O)c1 | 112.2 |
| C-H | C#CCc1cc[c]c(C=CCC(C)=O)c1 + hydrogen atom, [H] | 112.5 |
| C-H | C#CCc1c[c]cc(C=CCC(C)=O)c1 + hydrogen atom, [H] | 112.6 |
| C-H | C#CCc1[c]ccc(C=CCC(C)=O)c1 + hydrogen atom, [H] | 112.9 |
| C-C | C#CCc1c[c]ccc1 + [CH]=CCC(C)=O | 116.5 |
| C-H | [C]#CCc1cccc(C=CCC(C)=O)c1 + hydrogen atom, [H] | 133.4 |

**C#Cc1cccc(C=CC(C)=O)c1**

| bond | radicals formed | bond dissociation enthalpy (kcal/mol) |
| --- | --- | --- |
| C-C | C#Cc1cccc(C=C[C]=O)c1 + methyl radical, [CH3] | 84.3 |
| C-H | C#Cc1cccc(C=CC([CH2])=O)c1 + hydrogen atom, [H] | 95.9 |
| C-C | [CH]=Cc1cccc(C#C)c1 + acetyl radical, C[C]=O | 96.6 |
| C-H | C#Cc1cccc([C]=CC(C)=O)c1 + hydrogen atom, [H] | 103.3 |
| C-H | C#Cc1cccc(C=[C]C(C)=O)c1 + hydrogen atom, [H] | 110.0 |
| C-H | C#Cc1cc[c]c(C=CC(C)=O)c1 + hydrogen atom, [H] | 112.8 |
| C-H | C#Cc1c[c]cc(C=CC(C)=O)c1 + hydrogen atom, [H] | 113.1 |
| C-H | C#Cc1[c]c(C=CC(C)=O)ccc1 + hydrogen atom, [H] | 113.9 |
| C-H | C#Cc1[c]ccc(C=CC(C)=O)c1 + hydrogen atom, [H] | 114.4 |
| C-C | C#Cc1c[c]ccc1 + [CH]=CC(C)=O | 117.0 |
| C-H | [C]#Cc1cccc(C=CC(C)=O)c1 + hydrogen atom, [H] | 131.3 |
| C-C | [C]#C + CC(=O)C=Cc1c[c]ccc1 | 139.6 |

**C#Cc1cccc(C=CC(F)F)c1**

| bond | radicals formed | bond dissociation enthalpy (kcal/mol) |
| --- | --- | --- |
| C-H | C#Cc1cccc(C=C[C](F)F)c1 + hydrogen atom, [H] | 85.9 |
| C-F | C#Cc1cccc(C=C[CH]F)c1 + fluorine atom, [F] | 100.8 |
| C-H | C#Cc1cccc([C]=CC(F)F)c1 + hydrogen atom, [H] | 104.8 |
| C-C | [CH]=Cc1cccc(C#C)c1 + F[CH]F | 105.1 |
| C-H | C#Cc1cccc(C=[C]C(F)F)c1 + hydrogen atom, [H] | 112.3 |
| C-H | C#Cc1cc[c]c(C=CC(F)F)c1 + hydrogen atom, [H] | 112.7 |
| C-H | C#Cc1c[c]cc(C=CC(F)F)c1 + hydrogen atom, [H] | 113.1 |
| C-H | C#Cc1[c]c(C=CC(F)F)ccc1 + hydrogen atom, [H] | 113.8 |
| C-H | C#Cc1[c]ccc(C=CC(F)F)c1 + hydrogen atom, [H] | 114.4 |
| C-C | C#Cc1c[c]ccc1 + [CH]=CC(F)F | 117.5 |
| C-H | [C]#Cc1cccc(C=CC(F)F)c1 + hydrogen atom, [H] | 131.4 |
| C-C | [C]#C + FC(F)C=Cc1c[c]ccc1 | 139.6 |